Bonds broken and formed (calculated, isolated molecules, 298.15 K, bond dissociation enthalpies in kcal/mol, ±0.6 kcal/mol):

C#CCC(OC)OC + C → C#CC + COC(C)OC: ΔH 1.3 kcal/mol
  broken: C-C in C#CCC(OC)OC 125.7, C-H in C 104.7
  formed: C-C in C#CC 126.2, C-H in COC(C)OC 102.9

C#CCCC(OC)(OC)c1ccccc1 + F → C#CF + CCC(OC)(OC)c1ccccc1: ΔH 30.4 kcal/mol
  broken: C-C in C#CCCC(OC)(OC)c1ccccc1 125.4, F-H in F 136.3
  formed: C-F in C#CF 129.6, C-H in CCC(OC)(OC)c1ccccc1 101.7